**Bonds broken and formed (calculated, gas phase, 298.15 K, bond dissociation enthalpies in kcal/mol, ±0.5 kcal/mol)**

CC(O)c1ccc([N+](=O)[O-])cc1 + hydrogen ([H][H]) → water (O) + CCc1ccc([N+](=O)[O-])cc1
Broken: O-C in CC(O)c1ccc([N+](=O)[O-])cc1 82.4, H-H in hydrogen ([H][H]) 104.1
Formed: O-H in water (O) 118.6, C-H in CCc1ccc([N+](=O)[O-])cc1 86.7
ΔH = 186.5 - 205.3 = -18.8 kcal/mol

CC(O)c1ccccc1 + chlorine (ClCl) → hydrogen chloride (Cl) + CC(O)(Cl)c1ccccc1
Broken: H-C in CC(O)c1ccccc1 83.8, Cl-Cl in chlorine (ClCl) 57.8
Formed: H-Cl in hydrogen chloride (Cl) 103.0, C-Cl in CC(O)(Cl)c1ccccc1 71.7
ΔH = 141.6 - 174.7 = -33.1 kcal/mol

CCC(O)CC(F)(F)F + chloromethane (CCl) → methane (C) + OC(CCCl)CC(F)(F)F
Broken: H-C in CCC(O)CC(F)(F)F 101.8, C-Cl in chloromethane (CCl) 83.6
Formed: H-C in methane (C) 104.7, C-Cl in OC(CCCl)CC(F)(F)F 85.5
ΔH = 185.4 - 190.2 = -4.8 kcal/mol

CCC(O)CC=O + water (O) → methanol (CO) + CC(O)CC=O
Broken: C-C in CCC(O)CC=O 90.9, O-H in water (O) 118.6
Formed: C-O in methanol (CO) 91.8, C-H in CC(O)CC=O 102.9
ΔH = 209.5 - 194.7 = 14.8 kcal/mol

CCC(O)CF + hydrogen peroxide (OO) → water (O) + CC(O)C(O)CF
Broken: H-C in CCC(O)CF 100.1, O-O in hydrogen peroxide (OO) 50.1
Formed: H-O in water (O) 118.6, C-O in CC(O)C(O)CF 97.3
ΔH = 150.2 - 215.9 = -65.7 kcal/mol